**Bond strengths, calculated (gas phase, 298.15 K, some bonds left out, from a machine-learned potential, ±0.6 kcal/mol)**

**NC(=O)c1ccc(C#CC(=O)Nc2nnno2)cn1**

bond	radicals formed	bond dissociation enthalpy (kcal/mol)
C-C	NC(=O)c1cc[c]cn1 + [C]#CC(=O)Nc1nnno1	142.4
C-C	[C]#Cc1ccc(C(N)=O)nc1 + O=[C]Nc1nnno1	118.2
C-H	NC(=O)c1[c]cc(C#CC(=O)Nc2nnno2)cn1 + hydrogen atom, [H]	116.0
C-H	NC(=O)c1c[c]c(C#CC(=O)Nc2nnno2)cn1 + hydrogen atom, [H]	113.9
C-H	NC(=O)c1ccc(C#CC(=O)Nc2nnno2)[c]n1 + hydrogen atom, [H]	109.2
N-H	NC(=O)c1ccc(C#CC(=O)[N]c2nnno2)cn1 + hydrogen atom, [H]	107.2
C-N	amino radical, [NH2] + O=[C]c1ccc(C#CC(=O)Nc2nnno2)cn1	105.5
C-C	N[C]=O + O=C(C#Cc1cc[c]nc1)Nc1nnno1	100.0
C-N	NC(=O)c1ccc(C#C[C]=O)cn1 + [NH]c1nnno1	85.7

**NC(=O)c1ccc2c(NO)ccnc2n1**

bond	radicals formed	bond dissociation enthalpy (kcal/mol)
C-H	NC(=O)c1[c]cc2c(NO)ccnc2n1 + hydrogen atom, [H]	116.1
C-H	NC(=O)c1ccc2c(NO)[c]cnc2n1 + hydrogen atom, [H]	115.5
C-H	NC(=O)c1c[c]c2c(NO)ccnc2n1 + hydrogen atom, [H]	110.6
C-N	amino radical, [NH2] + O=[C]c1ccc2c(NO)ccnc2n1	106.4
C-H	NC(=O)c1ccc2c(NO)c[c]nc2n1 + hydrogen atom, [H]	106.1
C-C	N[C]=O + ONc1ccnc2n[c]ccc12	99.3
C-N	NC(=O)c1ccc2[c]ccnc2n1 + [NH]O	85.7
N-H	NC(=O)c1ccc2c([N]O)ccnc2n1 + hydrogen atom, [H]	75.5
O-H	NC(=O)c1ccc2c(N[O])ccnc2n1 + hydrogen atom, [H]	75.0
N-O	[NH]c1ccnc2nc(C(N)=O)ccc12 + hydroxyl radical, [OH]	51.1